**Tautomeric equilibria, computed (gas phase, 298.15 K, ±1.5 kJ/mol)**

| tautomer A | tautomer B | ΔH (A to B) (kJ/mol) | ΔG (A to B) (kJ/mol) | B at equilibrium (%) |
| --- | --- | --- | --- | --- |
| CONC(Cl)C(=O)O | CONC(Cl)=C(O)O | 78 | 81 | <1 |
| CCCC(=O)SCN | CCC=C(O)SCN | 74 | 74 | <1 |
| CC#CC=CC=C=O | CC#CC=CC#CO | 136 | 133 | <1 |
| Cn1cnc(S)n1 | Cn1cnc(=S)[nH]1 | 73 | 76 | <1 |
| CCc1nc(Cl)cs1 | CC=C1NC(Cl)=CS1 | 94 | 91 | <1 |
| O=C(S)CC1CCC1 | OC(S)=CC1CCC1 | 76 | 75 | <1 |
| O=C(S)CC1CCC1 | OC(=S)CC1CCC1 | 17 | 19 | <1 |
| Nc1n[nH]cc1Cl | N=C1NN=CC1Cl | 69 | 69 | <1 |
| Nc1n[nH]cc1Cl | N=c1[nH][nH]cc1Cl | 90 | 92 | <1 |
| Nc1n[nH]cc1Cl | NC1=NN=CC1Cl | 72 | 72 | <1 |
| Nc1n[nH]cc1Cl | Nc1[nH]ncc1Cl | 9 | 8 | 4 |